Computed bond strengths (isolated molecules, 298.15 K, ±0.5 kcal/mol):

CSC1CC(=O)N(N)C1

bond	radicals formed	bond dissociation enthalpy (kcal/mol)
C-S	C[S] + NN1C[CH]CC1=O	70.7
C-S	methyl radical ([CH3]) + NN1CC([S])CC1=O	74.4
N-N	CSC1C[N]C(=O)C1 + amino radical ([NH2])	75.3
N-H	CSC1CC(=O)N([NH])C1 + hydrogen atom ([H])	82.5
C-H	CSC1[CH]N(N)C(=O)C1 + hydrogen atom ([H])	91.4
C-H	CS[C]1CC(=O)N(N)C1 + hydrogen atom ([H])	91.8
C-H	[CH2]SC1CC(=O)N(N)C1 + hydrogen atom ([H])	93.8
C-H	CSC1[CH]C(=O)N(N)C1 + hydrogen atom ([H])	93.9

C=CCC(F)C#CC

bond	radicals formed	bond dissociation enthalpy (kcal/mol)
C-C	allyl radical ([CH2]C=C) + CC#C[CH]F	66.2
C-H	C=C[CH]C(F)C#CC + hydrogen atom ([H])	88.1
C-H	C=CC[C](F)C#CC + hydrogen atom ([H])	88.7
C-H	[CH2]C#CC(F)CC=C + hydrogen atom ([H])	91.5
C-F	C=CC[CH]C#CC + fluorine atom ([F])	100.8
C-C	vinyl radical ([CH]=C) + [CH2]C(F)C#CC	102.3
C-H	C=[C]CC(F)C#CC + hydrogen atom ([H])	108.6
C-H	[CH]=CCC(F)C#CC + hydrogen atom ([H])	111.2
C-C	C=CC[CH]F + [C]#CC	122.9
C-C	[C]#CC(F)CC=C + methyl radical ([CH3])	126.6